Distorted molecules, calculated positions (Å), displacements from the relaxed shape (Å), forces (eV/Å, ±0.009) and work on the way back, half of force times distance (eV). Atoms in the order of the SMILES, hydrogens last

C/C(C=O)=C/C(F)F

| atom | x (Å) | y (Å) | z (Å) | dx (Å) | dy (Å) | dz (Å) | Fx (eV/Å) | Fy (eV/Å) | Fz (eV/Å) | work (eV) |
| --- | --- | --- | --- | --- | --- | --- | --- | --- | --- | --- |
| C1 | -0.832 | 0.858 | 1.575 | 0.022 | -0.017 | 0.033 | -1.506 | -0.234 | -3.488 | 0.072 |
| C2 | -0.031 | 0.271 | 0.293 | 0.090 | -0.061 | -0.064 | -2.178 | 7.682 | 6.283 | 0.533 |
| C3 | 0.890 | 1.399 | -0.236 | -0.020 | 0.173 | 0.000 | -0.863 | -11.371 | -4.633 | 0.975 |
| O4 | 1.176 | 2.388 | 0.184 | 0.048 | 0.062 | -0.038 | 1.204 | 8.617 | 4.309 | -0.214 |
| C5 | -0.374 | -0.884 | -0.063 | -0.003 | 0.001 | 0.085 | 3.438 | -0.836 | -4.722 | 0.206 |
| C6 | 0.338 | -1.414 | -1.236 | 0.022 | 0.080 | 0.098 | -7.345 | -3.305 | -4.395 | 0.428 |
| F7 | 0.162 | -0.735 | -2.488 | 0.020 | -0.003 | -0.038 | -0.866 | 0.710 | 1.052 | 0.030 |
| F8 | 1.557 | -1.495 | -1.193 | -0.103 | 0.092 | -0.057 | 6.645 | -0.758 | 1.540 | 0.421 |
| H9 | -0.094 | 1.186 | 2.227 | 0.059 | 0.072 | -0.114 | 0.941 | 0.628 | 1.622 | 0.042 |
| H10 | -1.570 | 0.133 | 1.994 | 0.018 | -0.028 | 0.087 | 0.894 | 0.533 | -0.234 | 0.010 |
| H11 | -1.416 | 1.762 | 1.173 | -0.061 | -0.043 | -0.106 | 0.834 | -1.171 | 0.809 | 0.043 |
| H12 | 1.428 | 0.924 | -1.060 | -0.039 | 0.071 | 0.043 | 0.378 | 0.528 | -1.034 | 0.011 |
| H13 | -1.066 | -1.465 | 0.329 | 0.062 | 0.040 | 0.015 | -2.993 | -2.350 | 1.999 | 0.125 |
| H14 | -0.203 | -2.419 | -1.552 | -0.150 | 0.072 | 0.006 | 1.414 | 1.331 | 0.890 | 0.055 |

Sum of the work: 2.738 eV. Energy above the relaxed shape: 2.678 eV

CC(C)CC(O)(O)CN

| atom | x (Å) | y (Å) | z (Å) | dx (Å) | dy (Å) | dz (Å) | Fx (eV/Å) | Fy (eV/Å) | Fz (eV/Å) | work (eV) |
| --- | --- | --- | --- | --- | --- | --- | --- | --- | --- | --- |
| C1 | 1.573 | 1.046 | 1.434 | 0.050 | -0.004 | -0.025 | -2.623 | 0.791 | -0.655 | 0.059 |
| C2 | 1.572 | 0.147 | 0.171 | -0.018 | -0.021 | -0.045 | 1.403 | 0.947 | 0.763 | 0.040 |
| C3 | 2.783 | 0.591 | -0.688 | 0.022 | -0.006 | -0.027 | -0.847 | 0.257 | 1.969 | 0.037 |
| C4 | 0.289 | 0.166 | -0.649 | -0.018 | -0.030 | -0.035 | 0.115 | 1.040 | -0.012 | 0.016 |
| C5 | -0.967 | -0.347 | 0.036 | -0.018 | 0.021 | 0.000 | 0.415 | -0.661 | 0.147 | 0.011 |
| O6 | -0.716 | -1.612 | 0.644 | 0.002 | 0.035 | 0.033 | -1.908 | -0.803 | -2.761 | 0.062 |
| O7 | -1.403 | 0.539 | 1.021 | 0.009 | 0.015 | 0.011 | -0.995 | -0.046 | -0.220 | 0.006 |
| C8 | -2.078 | -0.602 | -0.995 | -0.033 | 0.005 | 0.001 | 0.588 | 0.427 | 0.247 | 0.009 |
| N9 | -3.293 | -0.914 | -0.275 | -0.010 | -0.008 | 0.006 | 0.840 | 1.076 | 0.461 | 0.007 |
| H10 | 2.480 | 1.042 | 1.981 | 0.004 | 0.015 | -0.007 | 1.029 | -0.222 | 0.290 | 0.001 |
| H11 | 1.328 | 2.120 | 1.176 | 0.009 | 0.036 | -0.001 | 0.317 | -1.060 | 0.122 | 0.018 |
| H12 | 0.750 | 0.729 | 2.106 | 0.015 | -0.015 | -0.038 | 0.524 | 0.238 | -0.217 | -0.006 |
| H13 | 1.803 | -0.836 | 0.550 | 0.035 | 0.030 | 0.026 | -0.181 | -0.652 | -0.180 | 0.015 |
| H14 | 2.859 | -0.011 | -1.526 | 0.009 | 0.025 | 0.018 | 0.349 | -1.134 | -1.761 | 0.028 |
| H15 | 2.602 | 1.601 | -0.980 | -0.024 | -0.026 | 0.017 | 0.062 | 0.799 | -0.380 | 0.014 |
| H16 | 3.709 | 0.556 | -0.110 | 0.008 | 0.009 | 0.001 | -0.135 | -0.054 | -0.072 | 0.001 |
| H17 | 0.072 | 1.235 | -0.898 | -0.020 | 0.012 | 0.021 | 0.217 | -0.723 | -0.152 | 0.008 |
| H18 | 0.469 | -0.406 | -1.581 | -0.012 | -0.021 | -0.057 | -0.259 | 0.287 | 0.426 | 0.014 |
| H19 | -0.216 | -1.523 | 1.402 | 0.017 | -0.022 | -0.025 | 1.541 | 0.644 | 2.288 | 0.023 |
| H20 | -2.359 | 0.298 | 1.115 | -0.007 | -0.008 | 0.009 | 0.794 | 0.314 | 0.020 | 0.004 |
| H21 | -1.739 | -1.396 | -1.661 | -0.020 | 0.004 | 0.012 | 0.020 | 0.013 | -0.120 | 0.001 |
| H22 | -2.204 | 0.334 | -1.561 | -0.019 | 0.026 | 0.007 | -0.056 | -0.398 | 0.135 | 0.004 |
| H23 | -4.070 | -0.865 | -0.864 | 0.014 | -0.033 | 0.024 | -1.359 | 0.214 | -0.936 | 0.024 |
| H24 | -3.250 | -1.831 | 0.073 | 0.001 | 0.019 | -0.007 | 0.149 | -1.295 | 0.598 | 0.014 |

Sum of the work: 0.409 eV. Energy above the relaxed shape: 0.405 eV

CCOC(=O)OCS

| atom | x (Å) | y (Å) | z (Å) | dx (Å) | dy (Å) | dz (Å) | Fx (eV/Å) | Fy (eV/Å) | Fz (eV/Å) | work (eV) |
| --- | --- | --- | --- | --- | --- | --- | --- | --- | --- | --- |
| C1 | -0.172 | 1.483 | 2.605 | 0.016 | -0.007 | 0.007 | -0.169 | 1.191 | -0.061 | 0.006 |
| C2 | 0.238 | 0.341 | 1.712 | 0.008 | -0.008 | 0.004 | -0.679 | 0.687 | 0.299 | 0.005 |
| O3 | -0.456 | 0.550 | 0.470 | -0.027 | 0.008 | 0.028 | 0.803 | -0.575 | -1.035 | 0.028 |
| C4 | -0.119 | -0.348 | -0.479 | 0.016 | 0.024 | -0.007 | -0.009 | -1.491 | 1.110 | 0.022 |
| O5 | 0.597 | -1.338 | -0.304 | -0.014 | -0.030 | 0.026 | -1.057 | 2.073 | -0.565 | 0.031 |
| O6 | -0.825 | -0.063 | -1.582 | -0.013 | 0.018 | 0.004 | 0.485 | -0.378 | -0.138 | 0.007 |
| C7 | -0.557 | -0.951 | -2.681 | -0.017 | 0.011 | -0.003 | 0.750 | -1.528 | 0.696 | 0.016 |
| S8 | 1.060 | -0.650 | -3.472 | 0.027 | 0.012 | 0.019 | -1.354 | 0.772 | -1.022 | 0.023 |
| H9 | -1.263 | 1.509 | 2.707 | 0.005 | 0.009 | -0.022 | 0.253 | -0.019 | 0.037 | 0.000 |
| H10 | 0.266 | 1.386 | 3.601 | -0.013 | 0.006 | 0.026 | -0.026 | -0.101 | -0.133 | 0.002 |
| H11 | 0.142 | 2.491 | 2.201 | 0.024 | 0.048 | 0.030 | -0.245 | -1.224 | 0.277 | 0.028 |
| H12 | 1.297 | 0.340 | 1.577 | -0.009 | 0.009 | 0.035 | 0.664 | -0.124 | -0.389 | 0.010 |
| H13 | -0.073 | -0.613 | 2.098 | -0.005 | 0.004 | -0.014 | -0.036 | -0.373 | 0.274 | 0.003 |
| H14 | -0.591 | -2.048 | -2.336 | 0.003 | -0.057 | 0.004 | -0.044 | 1.814 | -0.448 | 0.053 |
| H15 | -1.314 | -0.753 | -3.421 | 0.002 | 0.001 | -0.015 | -0.179 | 0.101 | -0.072 | 0.000 |
| H16 | 1.757 | -1.269 | -2.591 | -0.017 | 0.021 | -0.018 | 0.844 | -0.826 | 1.172 | 0.026 |

Sum of the work: 0.259 eV. Energy above the relaxed shape: 0.264 eV

O=C1NC(=O)[C@@H](C2CC2)[C@@H]1Oc1ccccc1

| atom | x (Å) | y (Å) | z (Å) | dx (Å) | dy (Å) | dz (Å) | Fx (eV/Å) | Fy (eV/Å) | Fz (eV/Å) | work (eV) |
| --- | --- | --- | --- | --- | --- | --- | --- | --- | --- | --- |
| O1 | 1.669 | -1.179 | 2.485 | 0.026 | -0.021 | -0.014 | -1.925 | -0.086 | -0.654 | 0.020 |
| C2 | 0.495 | -1.166 | 2.104 | -0.009 | -0.008 | -0.007 | 2.487 | 0.196 | 1.072 | 0.016 |
| N3 | -0.559 | -1.757 | 2.778 | 0.004 | 0.015 | 0.040 | 0.070 | 1.288 | -2.076 | 0.032 |
| C4 | -1.731 | -1.659 | 2.036 | 0.024 | 0.070 | 0.010 | -2.623 | -2.595 | 1.736 | 0.114 |
| O5 | -2.800 | -2.139 | 2.433 | 0.009 | 0.007 | 0.006 | 1.729 | 1.147 | -0.604 | -0.010 |
| C6 | -1.486 | -1.086 | 0.692 | -0.038 | 0.003 | 0.012 | 2.380 | 0.225 | -0.467 | 0.048 |
| C7 | -2.541 | -0.162 | 0.226 | -0.023 | -0.002 | 0.034 | -0.001 | 0.127 | -1.012 | 0.017 |
| C8 | -2.573 | 0.161 | -1.257 | 0.002 | 0.003 | 0.019 | 1.261 | -0.828 | -1.033 | 0.010 |
| C9 | -3.604 | -0.715 | -0.669 | 0.030 | -0.012 | -0.022 | -2.319 | 1.087 | 0.786 | 0.050 |
| C10 | -0.032 | -0.446 | 0.857 | 0.034 | 0.017 | -0.011 | -2.228 | -0.735 | 1.033 | 0.050 |
| O11 | 0.704 | -0.661 | -0.271 | -0.004 | -0.004 | 0.015 | 1.095 | 0.647 | -0.761 | 0.009 |
| C12 | 1.662 | 0.312 | -0.591 | 0.016 | 0.017 | 0.017 | -1.155 | -1.497 | -1.016 | 0.031 |
| C13 | 2.269 | 1.118 | 0.311 | 0.004 | 0.002 | -0.016 | 0.274 | 0.462 | 0.747 | 0.005 |
| C14 | 3.210 | 2.035 | -0.142 | 0.009 | -0.016 | -0.031 | 0.087 | 0.944 | 2.461 | 0.045 |
| C15 | 3.500 | 2.164 | -1.458 | -0.028 | 0.009 | -0.002 | 1.350 | 0.276 | -0.629 | 0.017 |
| C16 | 2.947 | 1.292 | -2.351 | 0.033 | -0.018 | 0.027 | -1.225 | -0.861 | -1.966 | 0.039 |
| C17 | 1.973 | 0.375 | -1.938 | 0.002 | -0.008 | 0.020 | 0.303 | -0.012 | -0.795 | 0.008 |
| H18 | -0.465 | -2.237 | 3.638 | 0.013 | -0.002 | 0.009 | -0.029 | -0.399 | 0.738 | -0.004 |
| H19 | -1.304 | -1.931 | -0.028 | 0.026 | -0.016 | 0.001 | -0.466 | 0.618 | 0.633 | 0.011 |
| H20 | -2.795 | 0.667 | 0.871 | -0.024 | 0.026 | -0.004 | -0.062 | -0.122 | 0.178 | 0.001 |
| H21 | -2.828 | 1.152 | -1.562 | 0.014 | -0.011 | 0.001 | -0.216 | 0.364 | 0.011 | 0.004 |
| H22 | -1.833 | -0.323 | -1.947 | 0.010 | -0.005 | -0.035 | -0.622 | 0.522 | 0.963 | 0.021 |
| H23 | -3.641 | -1.756 | -0.849 | -0.020 | 0.005 | 0.010 | 0.407 | -0.862 | -0.242 | 0.007 |
| H24 | -4.645 | -0.328 | -0.536 | -0.028 | -0.046 | -0.029 | 1.136 | -0.156 | -0.148 | 0.010 |
| H25 | -0.174 | 0.609 | 1.100 | -0.014 | 0.005 | 0.006 | 0.231 | 0.127 | -0.029 | 0.001 |
| H26 | 2.015 | 0.999 | 1.343 | -0.049 | -0.002 | -0.038 | 0.235 | 0.140 | 0.450 | 0.014 |
| H27 | 3.709 | 2.681 | 0.611 | 0.023 | -0.007 | -0.004 | -0.411 | -0.505 | -0.664 | 0.002 |
| H28 | 4.267 | 2.841 | -1.792 | 0.007 | -0.038 | -0.008 | -0.012 | 0.243 | 0.021 | 0.005 |
| H29 | 3.189 | 1.363 | -3.432 | 0.026 | -0.015 | -0.005 | -0.143 | -0.104 | 0.923 | 0.003 |
| H30 | 1.447 | -0.287 | -2.637 | -0.029 | -0.013 | 0.021 | 0.396 | 0.352 | 0.343 | 0.004 |

Sum of the work: 0.580 eV. Energy above the relaxed shape: 0.589 eV